**Reaction enthalpies from bond strengths, computed (isolated molecules, 298.15 K, bond dissociation enthalpies in kJ/mol, ±1.8 kJ/mol)**

CSSCO + hydrogen fluoride (F) -> OCSSCF + hydrogen ([H][H])
Broken: C-H in CSSCO 398, F-H in hydrogen fluoride (F) 570
Formed: C-F in OCSSCF 450, H-H in hydrogen ([H][H]) 435
ΔH = 968 - 885 = 83 kJ/mol

CSSCOC(C)=O + hydrogen ([H][H]) -> CC(=O)OCS + methanethiol (CS)
Broken: S-S in CSSCOC(C)=O 270, H-H in hydrogen ([H][H]) 435
Formed: S-H in CC(=O)OCS 368, S-H in methanethiol (CS) 360
ΔH = 705 - 728 = -23 kJ/mol